**Calculated geometry of COc1nnn(/C=C/C[C@@H]2Oc3ncoc3CS2)n1, C10H11N5O3S (gas phase, Å, at the energy minimum)**

Rotational constants (GHz): 0.760, 0.136, 0.128

30
COc1nnn(/C=C/C[C@@H]2Oc3ncoc3CS2)n1 C10H11N5O3S
C -1.18 5.57 2.56
O -1.30 4.16 2.38
C -1.09 3.73 1.15
N -0.77 4.53 0.10
N -0.65 3.72 -0.93
N -0.89 2.50 -0.47
C -0.85 1.39 -1.32
C -1.06 0.15 -0.89
C -1.02 -1.03 -1.81
C 0.02 -2.06 -1.40
O -0.39 -2.61 -0.16
C 0.53 -3.46 0.33
N 0.23 -4.34 1.34
C 1.34 -4.98 1.51
O 2.36 -4.60 0.70
C 1.82 -3.60 -0.07
C 2.60 -2.82 -1.04
S 1.67 -1.29 -1.34
N -1.18 2.45 0.83
H -1.40 5.75 3.60
H -0.18 5.90 2.32
H -1.89 6.10 1.92
H -0.62 1.66 -2.34
H -1.27 -0.03 0.16
H -1.98 -1.54 -1.80
H -0.81 -0.71 -2.83
H 0.07 -2.87 -2.13
H 1.55 -5.77 2.21
H 2.78 -3.35 -1.98
H 3.56 -2.52 -0.62